# Computed bond lengths and angles (isolated molecules, atoms numbered as in the SMILES, hydrogens last)

## C1CC[C@@H]2CCOC[C@@H]3CC[C@]23CC1

{"bond": "C1-C2", "length_angstrom": 1.531}
{"bond": "C2-C3", "length_angstrom": 1.525}
{"bond": "C3-C4", "length_angstrom": 1.543}
{"bond": "C4-C5", "length_angstrom": 1.534}
{"bond": "C5-C6", "length_angstrom": 1.520}
{"bond": "C6-O7", "length_angstrom": 1.409}
{"bond": "O7-C8", "length_angstrom": 1.411}
{"bond": "C8-C9", "length_angstrom": 1.515}
{"bond": "C9-C10", "length_angstrom": 1.541}
{"bond": "C10-C11", "length_angstrom": 1.544}
{"bond": "C11-C12", "length_angstrom": 1.559}
{"bond": "C12-C13", "length_angstrom": 1.531}
{"bond": "C13-C14", "length_angstrom": 1.529}
{"bond": "C14-C1", "length_angstrom": 1.528}
{"bond": "C12-C4", "length_angstrom": 1.540}
{"bond": "C12-C9", "length_angstrom": 1.568}
{"bond": "C1-H15", "length_angstrom": 1.091}
{"bond": "C1-H16", "length_angstrom": 1.093}
{"bond": "C2-H17", "length_angstrom": 1.092}
{"bond": "C2-H18", "length_angstrom": 1.092}
{"bond": "C3-H19", "length_angstrom": 1.091}
{"bond": "C3-H20", "length_angstrom": 1.092}
{"bond": "C4-H21", "length_angstrom": 1.099}
{"bond": "C5-H22", "length_angstrom": 1.094}
{"bond": "C5-H23", "length_angstrom": 1.093}
{"bond": "C6-H24", "length_angstrom": 1.099}
{"bond": "C6-H25", "length_angstrom": 1.089}
{"bond": "C8-H26", "length_angstrom": 1.099}
{"bond": "C8-H27", "length_angstrom": 1.091}
{"bond": "C9-H28", "length_angstrom": 1.094}
{"bond": "C10-H29", "length_angstrom": 1.088}
{"bond": "C10-H30", "length_angstrom": 1.088}
{"bond": "C11-H31", "length_angstrom": 1.089}
{"bond": "C11-H32", "length_angstrom": 1.090}
{"bond": "C13-H33", "length_angstrom": 1.097}
{"bond": "C13-H34", "length_angstrom": 1.094}
{"bond": "C14-H35", "length_angstrom": 1.092}
{"bond": "C14-H36", "length_angstrom": 1.094}

{"angle": "C2-C1-C14", "value_degrees": 114.4}
{"angle": "C1-C2-C3", "value_degrees": 114.5}
{"angle": "C2-C3-C4", "value_degrees": 115.3}
{"angle": "C3-C4-C5", "value_degrees": 109.4}
{"angle": "C3-C4-C12", "value_degrees": 109.9}
{"angle": "C5-C4-C12", "value_degrees": 114.9}
{"angle": "C4-C5-C6", "value_degrees": 116.6}
{"angle": "C5-C6-O7", "value_degrees": 115.5}
{"angle": "C6-O7-C8", "value_degrees": 113.7}
{"angle": "O7-C8-C9", "value_degrees": 114.9}
{"angle": "C8-C9-C10", "value_degrees": 118.3}
{"angle": "C8-C9-C12", "value_degrees": 122.9}
{"angle": "C10-C9-C12", "value_degrees": 90.2}
{"angle": "C9-C10-C11", "value_degrees": 89.5}

## C1CC[C@@H]2CCOC[C@H]3CC[C@]23CC1

{"bond": "C1-C2", "length_angstrom": 1.533}
{"bond": "C2-C3", "length_angstrom": 1.534}
{"bond": "C3-C4", "length_angstrom": 1.524}
{"bond": "C4-C5", "length_angstrom": 1.527}
{"bond": "C5-C6", "length_angstrom": 1.553}
{"bond": "C6-O7", "length_angstrom": 1.422}
{"bond": "O7-C8", "length_angstrom": 1.425}
{"bond": "C8-C9", "length_angstrom": 1.504}
{"bond": "C9-C10", "length_angstrom": 1.539}
{"bond": "C10-C11", "length_angstrom": 1.552}
{"bond": "C11-C12", "length_angstrom": 1.562}
{"bond": "C12-C13", "length_angstrom": 1.533}
{"bond": "C13-C14", "length_angstrom": 1.532}
{"bond": "C14-C1", "length_angstrom": 1.532}
{"bond": "C12-C4", "length_angstrom": 1.544}
{"bond": "C12-C9", "length_angstrom": 1.544}
{"bond": "C1-H15", "length_angstrom": 1.092}
{"bond": "C1-H16", "length_angstrom": 1.093}
{"bond": "C2-H17", "length_angstrom": 1.092}
{"bond": "C2-H18", "length_angstrom": 1.091}
{"bond": "C3-H19", "length_angstrom": 1.093}
{"bond": "C3-H20", "length_angstrom": 1.094}
{"bond": "C4-H21", "length_angstrom": 1.093}
{"bond": "C5-H22", "length_angstrom": 1.093}
{"bond": "C5-H23", "length_angstrom": 1.092}
{"bond": "C6-H24", "length_angstrom": 1.096}
{"bond": "C6-H25", "length_angstrom": 1.088}
{"bond": "C8-H26", "length_angstrom": 1.096}
{"bond": "C8-H27", "length_angstrom": 1.089}
{"bond": "C9-H28", "length_angstrom": 1.091}
{"bond": "C10-H29", "length_angstrom": 1.088}
{"bond": "C10-H30", "length_angstrom": 1.088}
{"bond": "C11-H31", "length_angstrom": 1.088}
{"bond": "C11-H32", "length_angstrom": 1.091}
{"bond": "C13-H33", "length_angstrom": 1.093}
{"bond": "C13-H34", "length_angstrom": 1.092}
{"bond": "C14-H35", "length_angstrom": 1.094}
{"bond": "C14-H36", "length_angstrom": 1.092}

{"angle": "C2-C1-C14", "value_degrees": 114.1}
{"angle": "C1-C2-C3", "value_degrees": 115.1}
{"angle": "C2-C3-C4", "value_degrees": 113.7}
{"angle": "C3-C4-C5", "value_degrees": 111.7}
{"angle": "C3-C4-C12", "value_degrees": 113.7}
{"angle": "C5-C4-C12", "value_degrees": 112.5}
{"angle": "C4-C5-C6", "value_degrees": 114.0}
{"angle": "C5-C6-O7", "value_degrees": 116.5}
{"angle": "C6-O7-C8", "value_degrees": 114.9}
{"angle": "O7-C8-C9", "value_degrees": 107.7}
{"angle": "C8-C9-C10", "value_degrees": 130.1}
{"angle": "C8-C9-C12", "value_degrees": 115.3}
{"angle": "C10-C9-C12", "value_degrees": 89.3}
{"angle": "C9-C10-C11", "value_degrees": 86.1}

## C#CNS(=O)(=O)c1nnn(CC(=O)Oc2ccnc(C=O)c2)n1

{"bond": "C1#C2", "length_angstrom": 1.203}
{"bond": "C2-N3", "length_angstrom": 1.355}
{"bond": "N3-S4", "length_angstrom": 1.641}
{"bond": "S4=O5", "length_angstrom": 1.412}
{"bond": "S4=O6", "length_angstrom": 1.419}
{"bond": "S4-C7", "length_angstrom": 1.768}
{"bond": "C7:N8", "length_angstrom": 1.349}
{"bond": "N8:N9", "length_angstrom": 1.306}
{"bond": "N9:N10", "length_angstrom": 1.325}
{"bond": "N10-C11", "length_angstrom": 1.440}
{"bond": "C11-C12", "length_angstrom": 1.518}
{"bond": "C12=O13", "length_angstrom": 1.194}
{"bond": "C12-O14", "length_angstrom": 1.349}
{"bond": "O14-C15", "length_angstrom": 1.388}
{"bond": "C15:C16", "length_angstrom": 1.385}
{"bond": "C16:C17", "length_angstrom": 1.391}
{"bond": "C17:N18", "length_angstrom": 1.333}
{"bond": "N18:C19", "length_angstrom": 1.336}
{"bond": "C19-C20", "length_angstrom": 1.488}
{"bond": "C20=O21", "length_angstrom": 1.209}
{"bond": "C19:C22", "length_angstrom": 1.391}
{"bond": "N10:N23", "length_angstrom": 1.322}
{"bond": "N23:C7", "length_angstrom": 1.324}
{"bond": "C22:C15", "length_angstrom": 1.380}
{"bond": "C1-H24", "length_angstrom": 1.066}
{"bond": "N3-H25", "length_angstrom": 1.009}
{"bond": "C11-H26", "length_angstrom": 1.086}
{"bond": "C11-H27", "length_angstrom": 1.087}
{"bond": "C16-H28", "length_angstrom": 1.078}
{"bond": "C17-H29", "length_angstrom": 1.081}
{"bond": "C20-H30", "length_angstrom": 1.100}
{"bond": "C22-H31", "length_angstrom": 1.080}

{"angle": "C1-C2-N3", "value_degrees": 178.6}
{"angle": "C2-N3-S4", "value_degrees": 121.5}
{"angle": "N3-S4-O5", "value_degrees": 108.8}
{"angle": "N3-S4-O6", "value_degrees": 105.1}
{"angle": "N3-S4-C7", "value_degrees": 103.2}
{"angle": "O5-S4-O6", "value_degrees": 123.8}
{"angle": "O5-S4-C7", "value_degrees": 106.9}
{"angle": "O6-S4-C7", "value_degrees": 107.2}
{"angle": "S4-C7-N8", "value_degrees": 123.7}
{"angle": "S4-C7-N23", "value_degrees": 122.8}
{"angle": "N8-C7-N23", "value_degrees": 113.4}
{"angle": "C7-N8-N9", "value_degrees": 105.4}
{"angle": "N8-N9-N10", "value_degrees": 106.3}
{"angle": "N9-N10-C11", "value_degrees": 122.5}

## O/N=C/Br

{"bond": "O1-N2", "length_angstrom": 1.401}
{"bond": "N2=C3", "length_angstrom": 1.267}
{"bond": "C3-Br4", "length_angstrom": 1.866}
{"bond": "O1-H5", "length_angstrom": 0.960}
{"bond": "C3-H6", "length_angstrom": 1.082}

{"angle": "O1-N2-C3", "value_degrees": 109.7}
{"angle": "N2-C3-Br4", "value_degrees": 118.7}

## O/N=C\Br

{"bond": "O1-N2", "length_angstrom": 1.383}
{"bond": "N2=C3", "length_angstrom": 1.266}
{"bond": "C3-Br4", "length_angstrom": 1.879}
{"bond": "O1-H5", "length_angstrom": 0.960}
{"bond": "C3-H6", "length_angstrom": 1.077}

{"angle": "O1-N2-C3", "value_degrees": 113.7}
{"angle": "N2-C3-Br4", "value_degrees": 125.8}

## O=C(C1CCCCCC1)[C@@H]1SC[C@@H]2CCO[C@@H]21

{"bond": "O1=C2", "length_angstrom": 1.211}
{"bond": "C2-C3", "length_angstrom": 1.515}
{"bond": "C3-C4", "length_angstrom": 1.527}
{"bond": "C4-C5", "length_angstrom": 1.530}
{"bond": "C5-C6", "length_angstrom": 1.528}
{"bond": "C6-C7", "length_angstrom": 1.524}
{"bond": "C7-C8", "length_angstrom": 1.528}
{"bond": "C8-C9", "length_angstrom": 1.530}
{"bond": "C2-C10", "length_angstrom": 1.529}
{"bond": "C10-S11", "length_angstrom": 1.801}
{"bond": "S11-C12", "length_angstrom": 1.817}
{"bond": "C12-C13", "length_angstrom": 1.532}
{"bond": "C13-C14", "length_angstrom": 1.532}
{"bond": "C14-C15", "length_angstrom": 1.519}
{"bond": "C15-O16", "length_angstrom": 1.427}
{"bond": "O16-C17", "length_angstrom": 1.424}
{"bond": "C9-C3", "length_angstrom": 1.543}
{"bond": "C17-C10", "length_angstrom": 1.538}
{"bond": "C17-C13", "length_angstrom": 1.549}
{"bond": "C3-H18", "length_angstrom": 1.093}
{"bond": "C4-H19", "length_angstrom": 1.092}
{"bond": "C4-H20", "length_angstrom": 1.091}
{"bond": "C5-H21", "length_angstrom": 1.094}
{"bond": "C5-H22", "length_angstrom": 1.091}
{"bond": "C6-H23", "length_angstrom": 1.092}
{"bond": "C6-H24", "length_angstrom": 1.094}
{"bond": "C7-H25", "length_angstrom": 1.095}
{"bond": "C7-H26", "length_angstrom": 1.092}
{"bond": "C8-H27", "length_angstrom": 1.093}
{"bond": "C8-H28", "length_angstrom": 1.091}
{"bond": "C9-H29", "length_angstrom": 1.092}
{"bond": "C9-H30", "length_angstrom": 1.093}
{"bond": "C10-H31", "length_angstrom": 1.089}
{"bond": "C12-H32", "length_angstrom": 1.087}
{"bond": "C12-H33", "length_angstrom": 1.087}
{"bond": "C13-H34", "length_angstrom": 1.090}
{"bond": "C14-H35", "length_angstrom": 1.088}
{"bond": "C14-H36", "length_angstrom": 1.089}
{"bond": "C15-H37", "length_angstrom": 1.087}
{"bond": "C15-H38", "length_angstrom": 1.095}
{"bond": "C17-H39", "length_angstrom": 1.092}

{"angle": "O1-C2-C3", "value_degrees": 123.1}
{"angle": "O1-C2-C10", "value_degrees": 121.3}
{"angle": "C3-C2-C10", "value_degrees": 115.6}
{"angle": "C2-C3-C4", "value_degrees": 110.9}
{"angle": "C2-C3-C9", "value_degrees": 107.0}
{"angle": "C4-C3-C9", "value_degrees": 115.3}
{"angle": "C3-C4-C5", "value_degrees": 115.7}
{"angle": "C4-C5-C6", "value_degrees": 113.1}
{"angle": "C5-C6-C7", "value_degrees": 115.7}
{"angle": "C6-C7-C8", "value_degrees": 115.6}
{"angle": "C7-C8-C9", "value_degrees": 112.8}
{"angle": "C8-C9-C3", "value_degrees": 115.1}
{"angle": "C2-C10-S11", "value_degrees": 114.5}
{"angle": "C2-C10-C17", "value_degrees": 108.8}